Electron affinities of radicals, computed (gas phase, 298.15 K, ±2 kJ/mol)

| radical | anion | electron affinity (kJ/mol) |
| --- | --- | --- |
| N#C[C](N)C(=O)NCC1CCC1 | N#C[C-](N)C(=O)NCC1CCC1 | 205.0 |
| N#CC([NH])C(=O)NCC1CCC1 | N#CC([NH-])C(=O)NCC1CCC1 | 228.7 |
| N#CC(N)C(=O)[N]CC1CCC1 | N#CC(N)C(=O)[N-]CC1CCC1 | 326.3 |
| N#C[C](N)C(=O)NCCN | N#C[C-](N)C(=O)NCCN | 208.7 |
| N#CC([NH])C(=O)NCCN | N#CC([NH-])C(=O)NCCN | 232.4 |
| N#CC(N)C(=O)[N]CCN | N#CC(N)C(=O)[N-]CCN | 337.2 |
| N#C[C](N)C(=O)NCCO | N#C[C-](N)C(=O)NCCO | 240.7 |
| N#CC([NH])C(=O)NCCO | N#CC([NH-])C(=O)NCCO | 259.6 |
| N#CC(N)C(=O)[N]CCO | N#CC(N)C(=O)[N-]CCO | 368.5 |